Computed conformers (isolated molecules, atoms numbered as in the SMILES, hydrogens last, from a machine-learned potential, ±0.1 kcal/mol)

FC(F)CC(=S)Br

conformer: shape, relative energy (kcal/mol)
- 1: F1-C2-C4-C5 -179°; C2-C4-C5-S6 113°, 0.00
- 2: F1-C2-C4-C5 -56°; C2-C4-C5-S6 93°, 2.07

10
FC(F)CC(=S)Br conformer 1, 0.00 kcal/mol
F 2.0121 0.9801 0.4820
C 0.9663 0.1269 0.6131
F 0.4061 0.3546 1.8261
C -0.0395 0.4267 -0.4787
C -1.2495 -0.4574 -0.4022
S -2.7391 0.0031 -0.0535
Br -0.8142 -2.2911 -0.7737
H 1.3473 -0.8919 0.5997
H -0.3469 1.4652 -0.3746
H 0.4575 0.2838 -1.4382

10
FC(F)CC(=S)Br conformer 2, 2.07 kcal/mol
F -0.0024 -1.8216 -0.5824
C 0.3053 -1.0407 0.4794
F 1.6461 -0.8518 0.4640
C -0.4385 0.2799 0.4016
C -0.1880 1.0285 -0.8798
S -1.1029 0.9372 -2.1906
Br 1.3735 2.1249 -0.8044
H 0.0507 -1.5868 1.3869
H -1.5007 0.0515 0.4639
H -0.1431 0.8788 1.2614

FC(F)CC(=S)Oc1ccccc1

- 1: F1-C2-C4-C5 64°; C2-C4-C5-S6 66°; C4-C5-O7-C8 177°; C5-O7-C8-C9 -88°, 0.00
- 2: F1-C2-C4-C5 58°; C2-C4-C5-S6 -99°; C4-C5-O7-C8 -175°; C5-O7-C8-C9 86°, 2.13
- 3: F1-C2-C4-C5 -179°; C2-C4-C5-S6 67°; C4-C5-O7-C8 -6°; C5-O7-C8-C9 -89°, 4.95
- 4: F1-C2-C4-C5 179°; C2-C4-C5-S6 -112°; C4-C5-O7-C8 28°; C5-O7-C8-C9 58°, 6.80

FCC(=S)C1CCC1

- 1: F1-C2-C3-S4 167°; C2-C3-C5-C6 -173°, 0.00
- 2: F1-C2-C3-S4 -176°; C2-C3-C5-C6 175°, 0.82
- 3: F1-C2-C3-S4 145°; C2-C3-C5-C6 -33°, 2.11

17
FCC(=S)C1CCC1 conformer 1, 0.00 kcal/mol
F 2.6221 0.5243 -0.0479
C 1.9355 0.8672 -1.2015
C 0.4514 0.9851 -0.9583
S -0.4669 1.6855 -2.0967
C -0.0568 0.3627 0.2928
C -1.5628 0.2698 0.5827
C -1.3170 -1.1454 1.1535
C 0.0126 -1.1933 0.3715
H 2.3328 1.8089 -1.5723
H 2.1148 0.0854 -1.9407
H 0.4904 0.7795 1.1399
H -1.9931 1.0223 1.2385
H -2.1283 0.2381 -0.3468
H -1.1403 -1.1197 2.2272
H -2.0542 -1.9115 0.9300
H 0.8871 -1.6292 0.8454
H -0.1272 -1.6298 -0.6174

17
FCC(=S)C1CCC1 conformer 2, 0.82 kcal/mol
F -0.7958 -1.9670 1.6647
C -1.7521 -1.3322 0.8902
C -1.2516 -0.0230 0.3271
S -2.2946 0.8848 -0.5216
C 0.1891 0.2778 0.5642
C 0.7514 1.5448 -0.1055
C 1.2501 0.6772 -1.2819
C 1.0930 -0.5735 -0.3920
H -2.0213 -2.0007 0.0733
H -2.6296 -1.1544 1.5086
H 0.4010 0.1368 1.6233
H 0.0383 2.3327 -0.3313
H 1.5762 1.9489 0.4783
H 0.5368 0.6773 -2.1030
H 2.2436 0.8841 -1.6707
H 2.0176 -0.8505 0.1091
H 0.6477 -1.4631 -0.8328

17
FCC(=S)C1CCC1 conformer 3, 2.11 kcal/mol
F 1.9716 -0.5719 0.8322
C 1.0963 -1.6391 0.9774
C -0.0455 -1.5797 -0.0046
S -0.6302 -2.9774 -0.5911
C -0.6365 -0.2540 -0.3458
C -0.7171 0.8913 0.6979
C -0.4349 1.8855 -0.4492
C 0.1670 0.7182 -1.2606
H 0.6882 -1.5936 1.9901
H 1.6559 -2.5611 0.8520
H -1.6151 -0.4249 -0.7911
H -1.6530 0.9862 1.2432
H 0.1141 0.8576 1.3978
H -1.3595 2.2442 -0.8978
H 0.2102 2.7327 -0.2334
H -0.0475 0.6595 -2.3245
H 1.2359 0.6264 -1.0924

FCC(=S)CC(F)(F)F

- 1: F1-C2-C3-S4 -151°; C2-C3-C5-C6 76°; C3-C5-C6-F7 61°, 0.00
- 2: F1-C2-C3-S4 106°; C2-C3-C5-C6 53°; C3-C5-C6-F7 52°, 4.00

13
FCC(=S)CC(F)(F)F conformer 1, 0.00 kcal/mol
F -0.6140 -0.9063 1.9138
C 0.6248 -0.9771 1.3019
C 0.4884 -0.8935 -0.1966
S 1.5741 -1.6093 -1.1550
C -0.6575 -0.0753 -0.7319
C -0.3984 1.4112 -0.6291
F 0.6761 1.7789 -1.3301
F -0.1972 1.8003 0.6357
F -1.4409 2.0993 -1.0995
H 1.1007 -1.9120 1.5837
H 1.2222 -0.1357 1.6564
H -1.5657 -0.2777 -0.1668
H -0.8124 -0.3029 -1.7824

13
FCC(=S)CC(F)(F)F conformer 2, 4.00 kcal/mol
F 0.3551 0.4003 2.0517
C 0.9929 0.9898 0.9756
C 0.0266 1.0797 -0.1840
S -0.6166 2.5019 -0.6062
C -0.2621 -0.1715 -0.9761
C -0.7079 -1.3809 -0.1845
F -1.7327 -1.1072 0.6198
F -1.1042 -2.3428 -1.0278
F 0.2759 -1.8945 0.5593
H 1.8548 0.3719 0.7178
H 1.3078 1.9863 1.2706
H 0.6449 -0.4716 -1.5062
H -1.0345 0.0385 -1.7101